# Conformers (computed, isolated molecules, atoms numbered as in the SMILES, hydrogens last, machine-learned potential, ±0.4 kJ/mol)

## C#CCC(=O)/C=C/[C@@H](O)C(C)(C)C

conformer: shape, ΔE (kJ/mol)
- 1: C2-C3-C4-O5 117°; C3-C4-C6-C7 -5°; C6-C7-C8-O9 122°; C7-C8-O9-H20 -59°; C7-C8-C10-C11 179°, 0.0
- 2: C2-C3-C4-O5 -129°; C3-C4-C6-C7 177°; C6-C7-C8-O9 -12°; C7-C8-O9-H20 -59°; C7-C8-C10-C11 -65°, 1.3
- 3: C2-C3-C4-O5 131°; C3-C4-C6-C7 175°; C6-C7-C8-O9 -15°; C7-C8-O9-H20 -59°; C7-C8-C10-C11 -66°, 1.8
- 4: C2-C3-C4-O5 115°; C3-C4-C6-C7 -4°; C6-C7-C8-O9 133°; C7-C8-O9-H20 -174°; C7-C8-C10-C11 -56°, 3.2
- 5: C2-C3-C4-O5 130°; C3-C4-C6-C7 -178°; C6-C7-C8-O9 1°; C7-C8-O9-H20 63°; C7-C8-C10-C11 -64°, 3.9

## C#CCC(=O)/C=C\[C@@H](O)C(C)(C)C

- 1: C2-C3-C4-O5 135°; C3-C4-C6-C7 164°; C6-C7-C8-O9 73°; C7-C8-O9-H20 -72°; C7-C8-C10-C11 57°; hydrogen bond O9-H···O5 1.99 Å, 0.0
- 2: C2-C3-C4-O5 -126°; C3-C4-C6-C7 177°; C6-C7-C8-O9 -31°; C7-C8-O9-H20 49°; C7-C8-C10-C11 53°; hydrogen bond O9-H···O5 1.76 Å, 2.7
- 3: C2-C3-C4-O5 -129°; C3-C4-C6-C7 174°; C6-C7-C8-O9 -30°; C7-C8-O9-H20 49°; C7-C8-C10-C11 170°; hydrogen bond O9-H···O5 1.76 Å, 2.7
- 4: C2-C3-C4-O5 133°; C3-C4-C6-C7 179°; C6-C7-C8-O9 -29°; C7-C8-O9-H20 49°; C7-C8-C10-C11 52°; hydrogen bond O9-H···O5 1.76 Å, 3.5
- 5: C2-C3-C4-O5 3°; C3-C4-C6-C7 162°; C6-C7-C8-O9 72°; C7-C8-O9-H20 -71°; C7-C8-C10-C11 59°; hydrogen bond O9-H···O5 1.99 Å, 3.5

## CC(C)[C@@]1(OCC2(Br)CCC2)[C@@H]2CCS[C@@H]21

- 1: C1-C2-C4-O5 -180°; C2-C4-O5-C6 -63°; C4-O5-C6-C7 -170°; O5-C6-C7-Br8 -59°, 0.0
- 2: C1-C2-C4-O5 -68°; C2-C4-O5-C6 -79°; C4-O5-C6-C7 164°; O5-C6-C7-Br8 65°, 1.0
- 3: C1-C2-C4-O5 76°; C2-C4-O5-C6 -79°; C4-O5-C6-C7 -167°; O5-C6-C7-Br8 179°, 5.2
- 4: C1-C2-C4-O5 80°; C2-C4-O5-C6 -76°; C4-O5-C6-C7 -162°; O5-C6-C7-Br8 -178°, 5.5

## CC(C)[C@]1(OCC2(Br)CCC2)[C@@H]2CCS[C@@H]21

- 1: C1-C2-C4-O5 55°; C2-C4-O5-C6 84°; C4-O5-C6-C7 147°; O5-C6-C7-Br8 -69°, 0.0
- 2: C1-C2-C4-O5 -56°; C2-C4-O5-C6 -87°; C4-O5-C6-C7 -140°; O5-C6-C7-Br8 -179°, 1.7
- 3: C1-C2-C4-O5 -60°; C2-C4-O5-C6 -98°; C4-O5-C6-C7 162°; O5-C6-C7-Br8 178°, 2.6
- 4: C1-C2-C4-O5 54°; C2-C4-O5-C6 84°; C4-O5-C6-C7 142°; O5-C6-C7-Br8 178°, 3.9
- 5: C1-C2-C4-O5 57°; C2-C4-O5-C6 86°; C4-O5-C6-C7 146°; O5-C6-C7-Br8 -68°, 4.1

## C=CCCC(=O)c1ccc(C)cc1

- 1: C1-C2-C3-C4 115°; C2-C3-C4-C5 70°; C3-C4-C5-O6 6°; C4-C5-C7-C8 -1°, 0.0
- 2: C1-C2-C3-C4 117°; C2-C3-C4-C5 178°; C3-C4-C5-O6 -2°; C4-C5-C7-C8 1°, 0.2
- 3: C1-C2-C3-C4 0°; C2-C3-C4-C5 180°; C3-C4-C5-O6 0°; C4-C5-C7-C8 0°, 0.8
- 4: C1-C2-C3-C4 112°; C2-C3-C4-C5 -76°; C3-C4-C5-O6 -15°; C4-C5-C7-C8 -176°, 3.0
- 5: C1-C2-C3-C4 -120°; C2-C3-C4-C5 -178°; C3-C4-C5-O6 96°; C4-C5-C7-C8 177°, 3.4

## O=C1N[C@@H](c2ccc(C(F)(F)F)cc2)[C@H]1C1CC1

- 1: N3-C4-C5-C6 -166°; C7-C8-C9-F10 156°; C4-C15-C16-C17 148°, 0.0
- 2: N3-C4-C5-C6 17°; C7-C8-C9-F10 -108°; C4-C15-C16-C17 -163°, 2.5
- 3: N3-C4-C5-C6 -166°; C7-C8-C9-F10 -36°; C4-C15-C16-C17 -42°, 19.3
- 4: N3-C4-C5-C6 12°; C7-C8-C9-F10 170°; C4-C15-C16-C17 26°, 19.3